A relaxed molecule, computed positions (Å). Atoms in no particular order

| atom | x (Å) | y (Å) | z (Å) |
| --- | --- | --- | --- |
| H1 | -1.26 | 1.66 | -2.05 |
| C2 | 1.03 | 0.42 | 1.16 |
| H3 | -2.13 | 0.14 | -1.94 |
| N4 | 0.24 | -0.33 | -3.95 |
| C5 | 0.36 | -1.40 | 2.78 |
| H6 | 1.20 | -1.10 | 3.44 |
| H7 | 1.12 | 1.79 | -0.58 |
| C8 | -1.13 | 0.59 | -1.92 |
| C9 | 0.24 | -0.63 | 1.55 |
| C10 | -0.37 | 0.07 | -3.06 |
| C11 | 0.64 | 0.96 | -0.08 |
| S12 | -0.99 | -0.96 | 0.41 |
| C13 | -0.45 | 0.31 | -0.61 |
| O14 | -0.38 | -2.31 | 3.09 |
| H15 | 1.86 | 0.79 | 1.75 |

Bonds of each atom but hydrogen, with their lengths:
C2: C9 1.37, C11 1.41, H15 1.08
N4: C10 1.15
C5: H6 1.11, C9 1.46, O14 1.21
C8: H1 1.09, H3 1.10, C10 1.47, C13 1.50
C9: C2 1.37, C5 1.46, S12 1.71
C10: N4 1.15, C8 1.47
C11: C2 1.41, H7 1.08, C13 1.38
S12: C9 1.71, C13 1.72
C13: C8 1.50, C11 1.38, S12 1.72
O14: C5 1.21

Double bond: C5=O14
Triple bond: N4#C10
Aromatic bonds: C2:C9, C2:C11, C9:S12, C11:C13, S12:C13

SMILES: N#CCc1ccc(C=O)s1

Atoms in the order of the SMILES: N4, C10, C8, C13, C11, C2, C9, C5, O14, S12